# Electron affinities of radicals, computed (isolated molecules, 298.15 K, machine-learned potential, ±2 kJ/mol)

radical	anion	electron affinity (kJ/mol)
COC(=O)[C](C)N	COC(=O)[C-](C)N	80.8
COC(=O)C(C)[NH]	COC(=O)C(C)[NH-]	116.8
[CH2]C(=O)CCCS	[CH2-]C(=O)CCCS	206.0
CC(=O)[CH]CCS	CC(=O)[CH-]CCS	196.8
CC(=O)CCC[S]	CC(=O)CCC[S-]	218.4
CN(C)c1cccc([N]CCO)c1	CN(C)c1cccc([N-]CCO)c1	187.8
CN(C)c1cccc(NCC[O])c1	CN(C)c1cccc(NCC[O-])c1	234.1
CCC1C[CH]C(=O)C(C(C)=O)C1	CCC1C[CH-]C(=O)C(C(C)=O)C1	196.1
CCC1CCC(=O)[C](C(C)=O)C1	CCC1CCC(=O)[C-](C(C)=O)C1	252.4
[CH2]C(=O)C1CC(CC)CCC1=O	[CH2-]C(=O)C1CC(CC)CCC1=O	205.8
COC(=O)[C]1CC(O)CCC1=O	COC(=O)[C-]1CC(O)CCC1=O	259.6
COC(=O)C1CC([O])CCC1=O	COC(=O)C1CC([O-])CCC1=O	251.8
COC(=O)C1CC(O)C[CH]C1=O	COC(=O)C1CC(O)C[CH-]C1=O	208.9
C[Si](C)(C[O])c1cccc2cc(C=O)c(C(Cl)c3ncon3)nc12	C[Si](C)(C[O-])c1cccc2cc(C=O)c(C(Cl)c3ncon3)nc12	187.0
[CH2]C(=O)NN1CC(N)CC1=O	[CH2-]C(=O)NN1CC(N)CC1=O	208.3
CC(=O)[N]N1CC(N)CC1=O	CC(=O)[N-]N1CC(N)CC1=O	262.3
CC(=O)NN1CC([NH])CC1=O	CC(=O)NN1CC([NH-])CC1=O	155.4
CC(=O)NN1CC(N)[CH]C1=O	CC(=O)NN1CC(N)[CH-]C1=O	212.0
CC([CH]C(=O)O)CCC(F)(F)F	CC([CH-]C(=O)O)CCC(F)(F)F	206.6
CC(CCC(F)(F)F)CC([O])=O	CC(CCC(F)(F)F)CC(=O)[O-]	356.4
[C]#Cc1cocc1C(=O)OC	[C-]#Cc1cocc1C(=O)OC	312.6